# Conformers, calculated (gas phase, atoms numbered as in the SMILES, hydrogens last, from a machine-learned potential, ±0.4 kJ/mol)

## C[C@H](C(=O)N(C)[C@@H](C(N)=O)C(F)F)c1ncsn1

conformer	shape	ΔE (kJ/mol)
1	C1-C2-C3-O4 -44°; C2-C3-N5-C6 -177°; C3-N5-C7-C8 125°; N5-C7-C8-N9 -78°; C7-C8-N9-H27 174°; hydrogen bond N9-H···N15 2.11 Å	0.00
2	C1-C2-C3-O4 -3°; C2-C3-N5-C6 -18°; C3-N5-C7-C8 -60°; N5-C7-C8-N9 -31°; C7-C8-N9-H27 28°; hydrogen bond N9-H···N15 2.21 Å	0.06
3	C1-C2-C3-O4 -7°; C2-C3-N5-C6 -13°; C3-N5-C7-C8 -60°; N5-C7-C8-N9 -32°; C7-C8-N9-H27 27°; hydrogen bond N9-H···N18 2.23 Å	0.07
4	C1-C2-C3-O4 -12°; C2-C3-N5-C6 9°; C3-N5-C7-C8 -76°; N5-C7-C8-N9 78°; C7-C8-N9-H27 -19°; hydrogen bond N9-H···O4 1.98 Å	5.40
5	C1-C2-C3-O4 5°; C2-C3-N5-C6 -13°; C3-N5-C7-C8 93°; N5-C7-C8-N9 -50°; C7-C8-N9-H27 -172°; hydrogen bond N9-H···O4 2.11 Å	9.49

## C[C@H](C(=O)N[C@H](S)[C@@H](C(F)(F)F)C(F)(F)c1nnsn1)C(F)(F)F

conformer	shape	ΔE (kJ/mol)
1	C1-C2-C3-O4 -34°; C2-C3-N5-C6 173°; C3-N5-C6-S7 -80°; N5-C6-S7-H31 63°; N5-C6-C8-C9 -82°; hydrogen bond N5-H···N17 2.17 Å	0.00
2	C1-C2-C3-O4 -22°; C2-C3-N5-C6 173°; C3-N5-C6-S7 -87°; N5-C6-S7-H31 77°; N5-C6-C8-C9 -83°	6.22
3	C1-C2-C3-O4 -18°; C2-C3-N5-C6 174°; C3-N5-C6-S7 -150°; N5-C6-S7-H31 -69°; N5-C6-C8-C9 86°	7.78
4	C1-C2-C3-O4 93°; C2-C3-N5-C6 174°; C3-N5-C6-S7 -77°; N5-C6-S7-H31 75°; N5-C6-C8-C9 -64°	9.68
5	C1-C2-C3-O4 93°; C2-C3-N5-C6 177°; C3-N5-C6-S7 -108°; N5-C6-S7-H31 173°; N5-C6-C8-C9 -82°	10.14

## C[C@H](C(=O)N[C@@H](S)[C@@H](C(F)(F)F)C(F)(F)c1nnsn1)C(F)(F)F

conformer	shape	ΔE (kJ/mol)
1	C1-C2-C3-O4 109°; C2-C3-N5-C6 180°; C3-N5-C6-S7 83°; N5-C6-S7-H31 -70°; N5-C6-C8-C9 -70°	0.00
2	C1-C2-C3-O4 72°; C2-C3-N5-C6 -172°; C3-N5-C6-S7 152°; N5-C6-S7-H31 73°; N5-C6-C8-C9 157°	6.08
3	C1-C2-C3-O4 93°; C2-C3-N5-C6 172°; C3-N5-C6-S7 162°; N5-C6-S7-H31 -68°; N5-C6-C8-C9 156°	6.33
4	C1-C2-C3-O4 -5°; C2-C3-N5-C6 176°; C3-N5-C6-S7 161°; N5-C6-S7-H31 -67°; N5-C6-C8-C9 156°	7.67
5	C1-C2-C3-O4 109°; C2-C3-N5-C6 -174°; C3-N5-C6-S7 78°; N5-C6-S7-H31 71°; N5-C6-C8-C9 -41°	8.29

## C[C@H](C(=O)N[C@H]1CCNC1)C(C)(C)n1ncnn1

conformer	shape	ΔE (kJ/mol)
1	C1-C2-C3-O4 -59°; C2-C3-N5-C6 -174°; C3-N5-C6-C7 83°; C1-C2-C11-C12 176°; C2-C11-N14-N15 -61°	0.00
2	C1-C2-C3-O4 -39°; C2-C3-N5-C6 177°; C3-N5-C6-C7 -179°; C1-C2-C11-C12 62°; C2-C11-N14-N15 61°	0.63
3	C1-C2-C3-O4 -56°; C2-C3-N5-C6 178°; C3-N5-C6-C7 -64°; C1-C2-C11-C12 176°; C2-C11-N14-N15 -62°; hydrogen bond N9-H···O4 2.29 Å	2.54
4	C1-C2-C3-O4 -38°; C2-C3-N5-C6 172°; C3-N5-C6-C7 85°; C1-C2-C11-C12 -64°; C2-C11-N14-N15 65°	3.56
5	C1-C2-C3-O4 144°; C2-C3-N5-C6 -171°; C3-N5-C6-C7 80°; C1-C2-C11-C12 -72°; C2-C11-N14-N15 74°	5.06

## C[C@H](C(=O)N[C@@H]1CCNC1)C(C)(C)n1ncnn1

conformer	shape	ΔE (kJ/mol)
1	C1-C2-C3-O4 -40°; C2-C3-N5-C6 173°; C3-N5-C6-C7 -79°; C1-C2-C11-C12 62°; C2-C11-N14-N15 59°	0.00
2	C1-C2-C3-O4 -60°; C2-C3-N5-C6 -173°; C3-N5-C6-C7 -162°; C1-C2-C11-C12 51°; C2-C11-N14-N15 -63°	12.19
3	C1-C2-C3-O4 146°; C2-C3-N5-C6 -179°; C3-N5-C6-C7 -86°; C1-C2-C11-C12 -41°; C2-C11-N14-N15 101°	15.01
4	C1-C2-C3-O4 -58°; C2-C3-N5-C6 -178°; C3-N5-C6-C7 -79°; C1-C2-C11-C12 176°; C2-C11-N14-N15 -60°	16.26
5	C1-C2-C3-O4 -59°; C2-C3-N5-C6 -176°; C3-N5-C6-C7 -69°; C1-C2-C11-C12 176°; C2-C11-N14-N15 -61°	18.77

## C[C@H](C(=O)Nc1ccc(/C=N\O)cc1)n1cnc2ccccc21

conformer	shape	ΔE (kJ/mol)
1	C1-C2-C3-O4 35°; C2-C3-N5-C6 178°; C3-N5-C6-C7 -169°; C8-C9-C10-N11 0°; C10-N11-O12-H32 180°	0.00
2	C1-C2-C3-O4 32°; C2-C3-N5-C6 179°; C3-N5-C6-C7 -175°; C8-C9-C10-N11 -2°; C10-N11-O12-H32 -180°	0.14
3	C1-C2-C3-O4 35°; C2-C3-N5-C6 179°; C3-N5-C6-C7 -171°; C8-C9-C10-N11 -178°; C10-N11-O12-H32 180°	0.90